Bond dissociation enthalpies, calculated (gas phase, 298.15 K, some bonds left out, ±0.5 kcal/mol):

CS(=O)C(O)C=Cc1ccco1

| bond | radicals formed | bond dissociation enthalpy (kcal/mol) |
| --- | --- | --- |
| C-S | C[S]=O + O[CH]C=Cc1ccco1 | 34.1 |
| C-S | methyl radical, [CH3] + O=[S]C(O)C=Cc1ccco1 | 57.1 |
| C-H | CS(=O)[C](O)C=Cc1ccco1 + hydrogen atom, [H] | 76.4 |
| C-O | CS(=O)[CH]C=Cc1ccco1 + hydroxyl radical, [OH] | 78.4 |
| C-C | CS(=O)[CH]O + [CH]=Cc1ccco1 | 99.1 |
| C-H | [CH2]S(=O)C(O)C=Cc1ccco1 + hydrogen atom, [H] | 101.8 |
| C-H | CS(=O)C(O)C=[C]c1ccco1 + hydrogen atom, [H] | 105.6 |
| C-H | CS(=O)C(O)[C]=Cc1ccco1 + hydrogen atom, [H] | 112.0 |
| C-H | CS(=O)C(O)C=Cc1c[c]co1 + hydrogen atom, [H] | 119.4 |
| C-H | CS(=O)C(O)C=Cc1[c]cco1 + hydrogen atom, [H] | 119.6 |
| C-H | CS(=O)C(O)C=Cc1cc[c]o1 + hydrogen atom, [H] | 120.0 |
| C-C | [CH]=CC(O)S(C)=O + [c]1ccco1 | 128.1 |

CSC(O)C=CC(C)=O

| bond | radicals formed | bond dissociation enthalpy (kcal/mol) |
| --- | --- | --- |
| C-S | C[S] + CC(=O)C=C[CH]O | 52.6 |
| C-O | CS[CH]C=CC(C)=O + hydroxyl radical, [OH] | 75.2 |
| C-S | methyl radical, [CH3] + CC(=O)C=CC(O)[S] | 75.7 |
| C-C | CSC(O)C=C[C]=O + methyl radical, [CH3] | 84.3 |
| C-H | [CH2]SC(O)C=CC(C)=O + hydrogen atom, [H] | 95.4 |
| C-C | CS[CH]O + [CH]=CC(C)=O | 95.5 |
| C-H | [CH2]C(=O)C=CC(O)SC + hydrogen atom, [H] | 95.7 |
| C-C | [CH]=CC(O)SC + acetyl radical, C[C]=O | 96.9 |
| O-H | CSC([O])C=CC(C)=O + hydrogen atom, [H] | 103.3 |
| C-H | CSC(O)[C]=CC(C)=O + hydrogen atom, [H] | 107.6 |
| C-H | CSC(O)C=[C]C(C)=O + hydrogen atom, [H] | 108.8 |

CSC(O)C=CCC(=O)O

| bond | radicals formed | bond dissociation enthalpy (kcal/mol) |
| --- | --- | --- |
| C-S | C[S] + O=C(O)CC=C[CH]O | 54.2 |
| C-S | methyl radical, [CH3] + O=C(O)CC=CC(O)[S] | 75.2 |
| C-C | [CH2]C=CC(O)SC + O=[C]O | 77.2 |
| C-H | CS[C](O)C=CCC(=O)O + hydrogen atom, [H] | 78.4 |
| C-O | CS[CH]C=CCC(=O)O + hydroxyl radical, [OH] | 78.6 |
| C-H | CSC(O)C=C[CH]C(=O)O + hydrogen atom, [H] | 82.4 |
| C-H | [CH2]SC(O)C=CCC(=O)O + hydrogen atom, [H] | 95.3 |
| C-C | CS[CH]O + [CH]=CCC(=O)O | 95.7 |
| C-C | [CH]=CC(O)SC + [CH2]C(=O)O | 97.5 |
| O-H | CSC([O])C=CCC(=O)O + hydrogen atom, [H] | 101.9 |
| C-H | CSC(O)C=[C]CC(=O)O + hydrogen atom, [H] | 107.9 |
| O-H | CSC(O)C=CCC([O])=O + hydrogen atom, [H] | 108.5 |
| C-H | CSC(O)[C]=CCC(=O)O + hydrogen atom, [H] | 108.8 |
| C-O | CSC(O)C=CC[C]=O + hydroxyl radical, [OH] | 109.9 |

CSC(O)C=CNC(C)=O

| bond | radicals formed | bond dissociation enthalpy (kcal/mol) |
| --- | --- | --- |
| C-S | C[S] + CC(=O)NC=C[CH]O | 56.0 |
| C-S | methyl radical, [CH3] + CC(=O)NC=CC(O)[S] | 74.5 |
| C-H | CS[C](O)C=CNC(C)=O + hydrogen atom, [H] | 79.0 |
| C-O | CS[CH]C=CNC(C)=O + hydroxyl radical, [OH] | 80.1 |
| C-N | CSC(O)C=C[NH] + acetyl radical, C[C]=O | 84.4 |
| C-C | CSC(O)C=CN[C]=O + methyl radical, [CH3] | 89.4 |
| C-H | [CH2]SC(O)C=CNC(C)=O + hydrogen atom, [H] | 95.4 |
| N-H | CSC(O)C=C[N]C(C)=O + hydrogen atom, [H] | 97.5 |
| C-C | CS[CH]O + [CH]=CNC(C)=O | 98.9 |
| C-H | [CH2]C(=O)NC=CC(O)SC + hydrogen atom, [H] | 99.3 |
| O-H | CSC([O])C=CNC(C)=O + hydrogen atom, [H] | 100.9 |
| C-H | CSC(O)C=[C]NC(C)=O + hydrogen atom, [H] | 112.5 |
| C-N | [CH]=CC(O)SC + CC([NH])=O | 113.2 |
| C-H | CSC(O)[C]=CNC(C)=O + hydrogen atom, [H] | 113.7 |

CSC=CC(O)OC(F)(F)F

| bond | radicals formed | bond dissociation enthalpy (kcal/mol) |
| --- | --- | --- |
| C-S | methyl radical, [CH3] + OC(C=C[S])OC(F)(F)F | 69.1 |
| C-O | CSC=C[CH]OC(F)(F)F + hydroxyl radical, [OH] | 82.4 |
| C-O | CSC=C[CH]O + [O]C(F)(F)F | 83.4 |
| C-H | CSC=C[C](O)OC(F)(F)F + hydrogen atom, [H] | 84.4 |
| C-S | C[S] + [CH]=CC(O)OC(F)(F)F | 86.0 |
| C-H | [CH2]SC=CC(O)OC(F)(F)F + hydrogen atom, [H] | 94.2 |
| C-C | [CH]=CSC + O[CH]OC(F)(F)F | 101.3 |
| C-O | CSC=CC([O])O + F[C](F)F | 102.6 |
| C-H | CS[C]=CC(O)OC(F)(F)F + hydrogen atom, [H] | 103.8 |
| O-H | CSC=CC([O])OC(F)(F)F + hydrogen atom, [H] | 105.8 |
| C-H | CSC=[C]C(O)OC(F)(F)F + hydrogen atom, [H] | 112.2 |
| C-F | CSC=CC(O)O[C](F)F + fluorine atom, [F] | 127.8 |

CSC=CC(O)c1ccc(C(F)(F)F)cc1

| bond | radicals formed | bond dissociation enthalpy (kcal/mol) |
| --- | --- | --- |
| C-S | methyl radical, [CH3] + OC(C=C[S])c1ccc(C(F)(F)F)cc1 | 68.0 |
| C-H | CSC=C[C](O)c1ccc(C(F)(F)F)cc1 + hydrogen atom, [H] | 73.1 |
| C-O | CSC=C[CH]c1ccc(C(F)(F)F)cc1 + hydroxyl radical, [OH] | 74.4 |
| C-C | CSC=C[CH]O + FC(F)(F)c1cc[c]cc1 | 83.4 |
| C-S | C[S] + [CH]=CC(O)c1ccc(C(F)(F)F)cc1 | 86.0 |
| C-C | [CH]=CSC + O[CH]c1ccc(C(F)(F)F)cc1 | 86.1 |
| C-H | [CH2]SC=CC(O)c1ccc(C(F)(F)F)cc1 + hydrogen atom, [H] | 94.5 |
| C-H | CS[C]=CC(O)c1ccc(C(F)(F)F)cc1 + hydrogen atom, [H] | 103.2 |
| O-H | CSC=CC([O])c1ccc(C(F)(F)F)cc1 + hydrogen atom, [H] | 106.6 |
| C-H | CSC=[C]C(O)c1ccc(C(F)(F)F)cc1 + hydrogen atom, [H] | 110.3 |
| C-C | CSC=CC(O)c1cc[c]cc1 + F[C](F)F | 111.2 |
| C-H | CSC=CC(O)c1[c]cc(C(F)(F)F)cc1 + hydrogen atom, [H] | 113.6 |
| C-H | CSC=CC(O)c1c[c]c(C(F)(F)F)cc1 + hydrogen atom, [H] | 113.8 |
| C-F | CSC=CC(O)c1ccc([C](F)F)cc1 + fluorine atom, [F] | 119.6 |